Electron affinities of radicals (calculated, gas phase, 298.15 K, machine-learned potential, ±2 kJ/mol)

radical,anion,electron affinity (kJ/mol)
N#Cc1nccc([NH])n1,N#Cc1nccc([NH-])n1,322.1
Cc1nccc([O])n1,Cc1nccc([O-])n1,324.0